Computed conformers (gas phase, atoms numbered as in the SMILES, hydrogens last, machine-learned potential, ±0.4 kJ/mol):

**O=C(N[C@H]1CCC[C@H]2CCCO[C@@H]21)c1ccc2ccccc2c1**

| conformer | shape | energy above the lowest (kJ/mol) |
| --- | --- | --- |
| 1 | O1-C2-N3-C4 -8°; C2-N3-C4-C5 73°; O1-C2-C14-C15 21°; N3 on C4 equatorial; C9 on C8 equatorial; O12 on C13 equatorial; C7 on C8 equatorial; C4 on C13 equatorial | 0.0 |
| 2 | O1-C2-N3-C4 -10°; C2-N3-C4-C5 75°; O1-C2-C14-C15 -160°; N3 on C4 equatorial; C9 on C8 equatorial; O12 on C13 equatorial; C7 on C8 equatorial; C4 on C13 equatorial | 0.9 |
| 3 | O1-C2-N3-C4 -15°; C2-N3-C4-C5 74°; O1-C2-C14-C15 -25°; N3 on C4 equatorial; C9 on C8 equatorial; O12 on C13 equatorial; C7 on C8 equatorial; C4 on C13 equatorial | 2.6 |
| 4 | O1-C2-N3-C4 -11°; C2-N3-C4-C5 73°; O1-C2-C14-C15 161°; N3 on C4 equatorial; C9 on C8 equatorial; O12 on C13 equatorial; C7 on C8 equatorial; C4 on C13 equatorial | 3.4 |
| 5 | O1-C2-N3-C4 9°; C2-N3-C4-C5 -64°; O1-C2-C14-C15 -22°; N3 on C4 equatorial; C9 on C8 equatorial; O12 on C13 equatorial; C7 on C8 equatorial; C4 on C13 equatorial | 6.3 |

**O=C(N[C@H]1CCC[C@@H]2CCCO[C@@H]21)c1ccc2ccccc2c1**

| conformer | shape | energy above the lowest (kJ/mol) |
| --- | --- | --- |
| 1 | O1-C2-N3-C4 2°; C2-N3-C4-C5 157°; O1-C2-C14-C15 -26°; N3 on C4 axial; C9 on C8 equatorial; O12 on C13 axial; C7 on C8 axial; C4 on C13 equatorial | 0.0 |
| 2 | O1-C2-N3-C4 1°; C2-N3-C4-C5 162°; O1-C2-C14-C15 27°; N3 on C4 axial; C9 on C8 equatorial; O12 on C13 axial; C7 on C8 axial; C4 on C13 equatorial | 0.6 |
| 3 | O1-C2-N3-C4 -2°; C2-N3-C4-C5 162°; O1-C2-C14-C15 -160°; N3 on C4 axial; C9 on C8 equatorial; O12 on C13 axial; C7 on C8 axial; C4 on C13 equatorial | 1.2 |
| 4 | O1-C2-N3-C4 -2°; C2-N3-C4-C5 159°; O1-C2-C14-C15 -162°; N3 on C4 axial; C9 on C8 equatorial; O12 on C13 axial; C7 on C8 axial; C4 on C13 equatorial | 1.2 |
| 5 | O1-C2-N3-C4 0°; C2-N3-C4-C5 89°; O1-C2-C14-C15 -157°; N3 on C4 axial; C9 on C8 equatorial; O12 on C13 axial; C7 on C8 axial; C4 on C13 equatorial | 5.7 |

**CN(C(=O)O)[C@H]1CO1**

| conformer | shape | energy above the lowest (kJ/mol) |
| --- | --- | --- |
| 1 | C1-N2-C3-O4 180°; N2-C3-O5-H12 -180°; C1-N2-C6-C7 -26° | 0.0 |
| 2 | C1-N2-C3-O4 9°; N2-C3-O5-H12 -179°; C1-N2-C6-C7 -131° | 3.2 |
| 3 | C1-N2-C3-O4 -171°; N2-C3-O5-H12 179°; C1-N2-C6-C7 -134° | 3.8 |
| 4 | C1-N2-C3-O4 -178°; N2-C3-O5-H12 -179°; C1-N2-C6-C7 -132° | 5.2 |
| 5 | C1-N2-C3-O4 -7°; N2-C3-O5-H12 10°; C1-N2-C6-C7 86°; hydrogen bond O5-H···O8 1.88 Å | 18.5 |

**O=C(Nc1ccncn1)c1cc(O)ccc1C#Cc1nnc[nH]1**

| conformer | shape | energy above the lowest (kJ/mol) |
| --- | --- | --- |
| 1 | O1-C2-N3-C4 0°; C2-N3-C4-C5 0°; O1-C2-C10-C11 1°; C11-C12-O13-H29 1°; hydrogen bond N23-H···N9 1.98 Å | 0.0 |
| 2 | O1-C2-N3-C4 2°; C2-N3-C4-C5 8°; O1-C2-C10-C11 -140°; C11-C12-O13-H29 179° | 32.1 |
| 3 | O1-C2-N3-C4 2°; C2-N3-C4-C5 7°; O1-C2-C10-C11 -137°; C11-C12-O13-H29 1° | 34.1 |
| 4 | O1-C2-N3-C4 7°; C2-N3-C4-C5 -3°; O1-C2-C10-C11 25°; C11-C12-O13-H29 -179° | 34.2 |

**CC(C)(C)[C@H]1CCC[C@@H]1N(CN)c1sncc1S(N)(=O)=O**

| conformer | shape | energy above the lowest (kJ/mol) |
| --- | --- | --- |
| 1 | C1-C2-C5-C6 -53°; C8-C9-N10-C11 -55°; C9-N10-C11-N12 102°; N10-C11-N12-H41 44°; C9-N10-C13-S14 -13° | 0.0 |
| 2 | C1-C2-C5-C6 -174°; C8-C9-N10-C11 -71°; C9-N10-C11-N12 -90°; N10-C11-N12-H41 163°; C9-N10-C13-S14 -2°; hydrogen bond N12-H···O20 2.05 Å | 0.6 |
| 3 | C1-C2-C5-C6 62°; C8-C9-N10-C11 -62°; C9-N10-C11-N12 120°; N10-C11-N12-H41 -55°; C9-N10-C13-S14 152° | 0.7 |
| 4 | C1-C2-C5-C6 68°; C8-C9-N10-C11 -63°; C9-N10-C11-N12 -102°; N10-C11-N12-H41 -66°; C9-N10-C13-S14 167° | 3.2 |
| 5 | C1-C2-C5-C6 173°; C8-C9-N10-C11 73°; C9-N10-C11-N12 -170°; N10-C11-N12-H41 156°; C9-N10-C13-S14 -76° | 10.9 |

**N[C@@H]1CC[C@@H](N)CC1**

| conformer | shape | energy above the lowest (kJ/mol) |
| --- | --- | --- |
| 1 | H9-N1-C2-C3 -178°; C4-C5-N6-H17 -60°; N1 on C2 equatorial; N6 on C5 equatorial | 0.0 |
| 2 | H9-N1-C2-C3 60°; C4-C5-N6-H17 -179°; N1 on C2 equatorial; N6 on C5 equatorial | 1.3 |
| 3 | H9-N1-C2-C3 -171°; C4-C5-N6-H17 -171° | 23.6 |
| 4 | H9-N1-C2-C3 -53°; C4-C5-N6-H17 -179° | 26.1 |
| 5 | H9-N1-C2-C3 -177°; C4-C5-N6-H17 68° | 28.9 |